# Computed effects of one substituent (isolated molecules, 298.15 K, machine-learned potential, ±0.5 kcal/mol)

## Bond dissociation enthalpy

substituent: molecule | product | bond dissociation enthalpy (kcal/mol)
dimethylamino: CN(C)c1ccc(C#N)s1 | CN(C)c1c[c]c(C#N)s1 + [H] | 116.3
methoxy: COc1ccc(C#N)s1 | COc1c[c]c(C#N)s1 + [H] | 116.6
amino: N#Cc1ccc(N)s1 | N#Cc1[c]cc(N)s1 + [H] | 116.6
cyclopropyl: N#Cc1ccc(C2CC2)s1 | N#Cc1[c]cc(C2CC2)s1 + [H] | 116.7
tert-butyl: CC(C)(C)c1ccc(C#N)s1 | CC(C)(C)c1c[c]c(C#N)s1 + [H] | 116.8
hydroxy: N#Cc1ccc(O)s1 | N#Cc1[c]cc(O)s1 + [H] | 116.8
aminomethyl: N#Cc1ccc(CN)s1 | N#Cc1[c]cc(CN)s1 + [H] | 116.8
methylthio: CSc1ccc(C#N)s1 | CSc1c[c]c(C#N)s1 + [H] | 116.8
benzyl: N#Cc1ccc(Cc2ccccc2)s1 | N#Cc1[c]cc(Cc2ccccc2)s1 + [H] | 116.8
acetoxy: CC(=O)Oc1ccc(C#N)s1 | CC(=O)Oc1c[c]c(C#N)s1 + [H] | 116.8
isopropyl: CC(C)c1ccc(C#N)s1 | CC(C)c1c[c]c(C#N)s1 + [H] | 116.8
acetamido: CC(=O)Nc1ccc(C#N)s1 | CC(=O)Nc1c[c]c(C#N)s1 + [H] | 116.8
ethyl: CCc1ccc(C#N)s1 | CCc1c[c]c(C#N)s1 + [H] | 116.9
methyl: Cc1ccc(C#N)s1 | Cc1c[c]c(C#N)s1 + [H] | 116.9
mercapto: N#Cc1ccc(S)s1 | N#Cc1[c]cc(S)s1 + [H] | 116.9
phenyl: N#Cc1ccc(-c2ccccc2)s1 | N#Cc1[c]cc(-c2ccccc2)s1 + [H] | 116.9
bromo: N#Cc1ccc(Br)s1 | N#Cc1[c]cc(Br)s1 + [H] | 117.0
hydroxymethyl: N#Cc1ccc(CO)s1 | N#Cc1[c]cc(CO)s1 + [H] | 117.0
carbamoyl: N#Cc1ccc(C(N)=O)s1 | N#Cc1[c]cc(C(N)=O)s1 + [H] | 117.1
acetyl: CC(=O)c1ccc(C#N)s1 | CC(=O)c1c[c]c(C#N)s1 + [H] | 117.1
chloro: N#Cc1ccc(Cl)s1 | N#Cc1[c]cc(Cl)s1 + [H] | 117.1
vinyl: C=Cc1ccc(C#N)s1 | C=Cc1c[c]c(C#N)s1 + [H] | 117.1
fluoro: N#Cc1ccc(F)s1 | N#Cc1[c]cc(F)s1 + [H] | 117.1
H: 2-cyanothiophene (N#Cc1cccs1) | N#Cc1[c]ccs1 + [H] | 117.2
ethynyl: C#Cc1ccc(C#N)s1 | C#Cc1c[c]c(C#N)s1 + [H] | 117.3
formyl: N#Cc1ccc(C=O)s1 | N#Cc1[c]cc(C=O)s1 + [H] | 117.4
methoxycarbonyl: COC(=O)c1ccc(C#N)s1 | COC(=O)c1c[c]c(C#N)s1 + [H] | 117.5
methylsulfonyl: CS(=O)(=O)c1ccc(C#N)s1 | CS(=O)(=O)c1c[c]c(C#N)s1 + [H] | 117.5
carboxy: N#Cc1ccc(C(=O)O)s1 | N#Cc1[c]cc(C(=O)O)s1 + [H] | 117.5
nitro: N#Cc1ccc([N+](=O)[O-])s1 | N#Cc1[c]cc([N+](=O)[O-])s1 + [H] | 117.7
trifluoromethyl: N#Cc1ccc(C(F)(F)F)s1 | N#Cc1[c]cc(C(F)(F)F)s1 + [H] | 117.8
cyano: N#Cc1ccc(C#N)s1 | N#Cc1[c]cc(C#N)s1 + [H] | 118.0

dimethylamino: CN(C)CS(=O)(=O)NCS | CN(C)C[S](=O)=O + [NH]CS | 65.8
methoxy: COCS(=O)(=O)NCS | COC[S](=O)=O + [NH]CS | 71.7
amino: NCS(=O)(=O)NCS | NC[S](=O)=O + [NH]CS | 71.9
tert-butyl: CC(C)(C)CS(=O)(=O)NCS | CC(C)(C)C[S](=O)=O + [NH]CS | 72.6
isopropyl: CC(C)CS(=O)(=O)NCS | CC(C)C[S](=O)=O + [NH]CS | 73.0
hydroxy: O=S(=O)(CO)NCS | O=[S](=O)CO + [NH]CS | 73.3
cyclopropyl: O=S(=O)(CC1CC1)NCS | O=[S](=O)CC1CC1 + [NH]CS | 73.6
aminomethyl: NCCS(=O)(=O)NCS | NCC[S](=O)=O + [NH]CS | 73.7
ethyl: CCCS(=O)(=O)NCS | CCC[S](=O)=O + [NH]CS | 73.8
acetoxy: CC(=O)OCS(=O)(=O)NCS | CC(=O)OC[S](=O)=O + [NH]CS | 74.1
benzyl: O=S(=O)(CCc1ccccc1)NCS | O=[S](=O)CCc1ccccc1 + [NH]CS | 74.2
hydroxymethyl: O=S(=O)(CCO)NCS | O=[S](=O)CCO + [NH]CS | 74.2
acetamido: CC(=O)NCS(=O)(=O)NCS | CC(=O)NC[S](=O)=O + [NH]CS | 74.2
methyl: CCS(=O)(=O)NCS | CC[S](=O)=O + [NH]CS | 74.3
methylthio: CSCS(=O)(=O)NCS | CSC[S](=O)=O + [NH]CS | 74.4
H: CS(=O)(=O)NCS | C[S](=O)=O + [NH]CS | 74.4
vinyl: C=CCS(=O)(=O)NCS | C=CC[S](=O)=O + [NH]CS | 74.5
chloro: O=S(=O)(CCl)NCS | O=[S](=O)CCl + [NH]CS | 74.8
mercapto: O=S(=O)(CS)NCS | O=[S](=O)CS + [NH]CS | 75.1
ethynyl: C#CCS(=O)(=O)NCS | C#CC[S](=O)=O + [NH]CS | 75.2
acetyl: CC(=O)CS(=O)(=O)NCS | CC(=O)C[S](=O)=O + [NH]CS | 75.3
phenyl: O=S(=O)(Cc1ccccc1)NCS | O=[S](=O)Cc1ccccc1 + [NH]CS | 75.5
fluoro: O=S(=O)(CF)NCS | O=[S](=O)CF + [NH]CS | 75.5
carboxy: O=C(O)CS(=O)(=O)NCS | O=C(O)C[S](=O)=O + [NH]CS | 75.5
trifluoromethyl: O=S(=O)(CC(F)(F)F)NCS | O=[S](=O)CC(F)(F)F + [NH]CS | 75.6
carbamoyl: NC(=O)CS(=O)(=O)NCS | NC(=O)C[S](=O)=O + [NH]CS | 75.6
formyl: O=CCS(=O)(=O)NCS | O=CC[S](=O)=O + [NH]CS | 75.8
bromo: O=S(=O)(CBr)NCS | O=[S](=O)CBr + [NH]CS | 76.1
nitro: O=[N+]([O-])CS(=O)(=O)NCS | O=[N+]([O-])C[S](=O)=O + [NH]CS | 76.4
methoxycarbonyl: COC(=O)CS(=O)(=O)NCS | COC(=O)C[S](=O)=O + [NH]CS | 76.9
cyano: N#CCS(=O)(=O)NCS | N#CC[S](=O)=O + [NH]CS | 77.4
methylsulfonyl: CS(=O)(=O)CS(=O)(=O)NCS | CS(=O)(=O)C[S](=O)=O + [NH]CS | 79.8

## Proton affinity

substituent: molecule | product | proton affinity (kcal/mol)
carboxy: NCCNC(=O)NCC(=O)O | NCCNC(=[OH+])NCC(=O)O | 219.7
formyl: NCCNC(=O)NCC=O | NCCNC(=[OH+])NCC=O | 222.8
mercapto: NCCNC(=O)NCS | NCCNC(=[OH+])NCS | 226.8
amino: NCCNC(=O)NCN | NCCNC(=[OH+])NCN | 233.0
carbamoyl: NCCNC(=O)NCC(N)=O | NCCNC(=[OH+])NCC(N)=O | 234.0
acetyl: CC(=O)CNC(=O)NCCN | CC(=O)CNC(=[OH+])NCCN | 236.1
vinyl: C=CCNC(=O)NCCN | C=CCNC(=[OH+])NCCN | 237.1
ethyl: CCCNC(=O)NCCN | CCCNC(=[OH+])NCCN | 237.2
acetamido: CC(=O)NCNC(=O)NCCN | CC(=O)NCNC(=[OH+])NCCN | 237.6
hydroxymethyl: NCCNC(=O)NCCO | NCCNC(=[OH+])NCCO | 237.6
tert-butyl: CC(C)(C)CNC(=O)NCCN | CC(C)(C)CNC(=[OH+])NCCN | 237.6
isopropyl: CC(C)CNC(=O)NCCN | CC(C)CNC(=[OH+])NCCN | 237.6
benzyl: NCCNC(=O)NCCc1ccccc1 | NCCNC(=[OH+])NCCc1ccccc1 | 242.2
aminomethyl: NCCNC(=O)NCCN | NCCNC(=[OH+])NCCN | 243.3